Relaxed molecules: calculated positions (Å); atoms in no particular order

Positions:
C1 -0.191 -0.458 0.383
C2 -1.280 1.423 1.323
H3 -2.128 1.500 0.643
H4 -1.221 -1.907 -0.809
H5 2.666 0.375 -1.981
H6 -1.537 0.803 2.181
C7 1.743 0.611 -1.455
O8 1.219 -1.936 -1.330
S9 1.407 -0.807 -0.469
H10 0.922 0.739 -2.154
H11 0.691 -1.228 1.889
H12 1.860 1.475 -0.811
O13 2.361 -0.874 0.606
C14 -1.379 -0.894 -0.453
O15 -0.202 -1.253 1.513
F16 -1.509 -0.048 -1.536
H17 -1.000 2.414 1.663
H18 -2.286 -0.839 0.148
O19 -0.137 0.903 0.647

Bonds of each atom but hydrogen, with their lengths:
C1: S9 1.844, C14 1.517, O15 1.382, O19 1.387
C2: H3 1.090, H6 1.089, H17 1.084, O19 1.426
C7: H5 1.088, S9 1.759, H10 1.086, H12 1.084
O8: S9 1.432
S9: C1 1.844, C7 1.759, O8 1.432, O13 1.439
O13: S9 1.439
C14: C1 1.517, H4 1.085, F16 1.380, H18 1.089
O15: C1 1.382, H11 0.969
F16: C14 1.380
O19: C1 1.387, C2 1.426

Double bonds: O8=S9, S9=O13

SMILES: CO[C@@](O)(CF)S(C)(=O)=O

Atoms in the order of the SMILES: C2, O19, C1, O15, C14, F16, S9, C7, O8, O13

Positions:
H1 -0.426 -1.287 -0.576
H2 0.431 -2.213 3.042
C3 -1.728 4.204 0.901
H4 3.590 -2.706 -0.207
C5 2.807 -2.258 -0.804
H6 -1.981 0.194 -3.394
C7 -0.254 1.849 1.162
H8 -1.903 -1.178 -2.269
H9 4.014 -2.113 -2.574
H10 -1.987 -1.187 2.800
C11 -1.497 -0.339 2.336
C12 3.044 -1.923 -2.136
H13 -0.869 4.526 1.492
H14 2.211 -1.088 -3.942
O15 -2.341 3.064 1.472
O16 -0.136 -0.562 -3.170
C17 2.047 -1.351 -2.907
C18 1.323 -2.372 1.175
C19 -2.197 0.844 2.176
H20 -1.305 0.420 -1.763
C21 -1.578 1.946 1.585
H22 1.836 -3.266 1.511
C23 -0.175 -0.468 1.896
C24 0.544 -1.450 -1.019
H25 0.254 2.691 0.718
C26 0.432 0.647 1.323
H27 -1.408 4.009 -0.125
H28 -2.481 4.983 0.904
H29 1.458 0.579 0.991
C30 -1.400 -0.270 -2.604
H31 -3.221 0.940 2.507
C32 0.790 -1.118 -2.343
C33 1.563 -2.007 -0.231
C34 0.543 -1.743 2.071

Bonds of each atom but hydrogen, with their lengths:
C3: H13 1.091, O15 1.415, H27 1.092, H28 1.083
C5: H4 1.082, C12 1.394, C33 1.392
C7: C21 1.393, H25 1.079, C26 1.393
C11: H10 1.084, C19 1.384, C23 1.399
C12: C5 1.394, H9 1.081, C17 1.384
O15: C3 1.415, C21 1.358
O16: C30 1.415, C32 1.360
C17: C12 1.384, H14 1.080, C32 1.397
C18: H22 1.084, C33 1.472, C34 1.344
C19: C11 1.384, C21 1.395, H31 1.080
C21: C7 1.393, O15 1.358, C19 1.395
C23: C11 1.399, C26 1.393, C34 1.474
C24: H1 1.079, C32 1.387, C33 1.403
C26: C7 1.393, C23 1.393, H29 1.081
C30: H6 1.085, H8 1.091, O16 1.415, H20 1.092
C32: O16 1.360, C17 1.397, C24 1.387
C33: C5 1.392, C18 1.472, C24 1.403
C34: H2 1.085, C18 1.344, C23 1.474

Double bond: C18=C34
Aromatic bonds: C5:C12, C5:C33, C7:C21, C7:C26, C11:C19, C11:C23, C12:C17, C17:C32, C19:C21, C23:C26, C24:C32, C24:C33

C34=C18 Z: C23 and C33 on the same side

SMILES: COc1ccc(/C=C\c2cccc(OC)c2)cc1

Atoms in the order of the SMILES: C3, O15, C21, C19, C11, C23, C34, C18, C33, C5, C12, C17, C32, O16, C30, C24, C26, C7

Positions:
C1 0.669 -1.042 -1.537
C2 0.151 1.756 0.453
N3 -0.067 -2.549 -3.004
H4 1.926 0.606 -1.066
H5 -0.976 3.351 1.344
N6 -0.973 -1.618 -2.938
H7 1.812 -2.869 -2.048
H8 0.126 -1.464 1.487
C9 -0.738 2.298 1.379
C10 1.399 -0.195 -0.545
H11 -1.112 0.081 -1.822
C12 -0.112 -0.407 1.460
C13 0.954 -2.233 -2.158
N14 -0.531 -0.705 -2.059
C15 -1.314 1.484 2.345
C16 -0.996 0.129 2.385
H17 -2.005 1.901 3.064
H18 -1.440 -0.508 3.138
H19 2.156 -0.813 -0.064
H20 0.603 2.395 -0.297
C21 0.472 0.402 0.484

Bonds of each atom but hydrogen, with their lengths:
C1: C10 1.495, C13 1.373, N14 1.351
C2: C9 1.393, H20 1.084, C21 1.392
N3: N6 1.301, C13 1.363
N6: N3 1.301, N14 1.342
C9: C2 1.393, H5 1.080, C15 1.388
C10: C1 1.495, H4 1.091, H19 1.089, C21 1.508
C12: H8 1.084, C16 1.387, C21 1.396
C13: C1 1.373, N3 1.363, H7 1.074
N14: C1 1.351, N6 1.342, H11 1.006
C15: C9 1.388, C16 1.392, H17 1.081
C16: C12 1.387, C15 1.392, H18 1.082
C21: C2 1.392, C10 1.508, C12 1.396

Aromatic bonds: C1:C13, C1:N14, C2:C9, C2:C21, N3:N6, N3:C13, N6:N14, C9:C15, C12:C16, C12:C21, C15:C16

SMILES: c1ccc(Cc2cnn[nH]2)cc1

Atoms in the order of the SMILES: C15, C9, C2, C21, C10, C1, C13, N3, N6, N14, C12, C16